Bond lengths and angles (calculated, isolated molecules, atoms numbered as in the SMILES, hydrogens last)

C(#C[C@H]1CC[C@H]2CCCCC[C@@H]2C1)c1cccc2ccccc12

bond,length (Å)
C1#C2,1.210
C2-C3,1.463
C3-C4,1.552
C4-C5,1.523
C5-C6,1.538
C6-C7,1.532
C7-C8,1.527
C8-C9,1.529
C9-C10,1.531
C10-C11,1.530
C11-C12,1.526
C12-C13,1.524
C1-C14,1.429
C14:C15,1.379
C15:C16,1.408
C16:C17,1.371
C17:C18,1.417
C18:C19,1.417
C19:C20,1.371
C20:C21,1.412
C21:C22,1.371
C22:C23,1.416
C13-C3,1.541
C23:C14,1.431
C12-C6,1.546
C23:C18,1.418

angle,value (degrees)
C2-C1-C14,177.1
C1-C2-C3,175.0
C2-C3-C4,110.1
C2-C3-C13,109.7
C4-C3-C13,110.7
C3-C4-C5,110.9
C4-C5-C6,111.2
C5-C6-C7,110.6
C5-C6-C12,110.8
C7-C6-C12,110.5
C6-C7-C8,115.8
C7-C8-C9,116.8
C8-C9-C10,113.1
C9-C10-C11,115.1

N#CN(B(O)O)c1nnc(C(=O)CN(O)COc2cccnc2)s1

bond,length (Å)
N1#C2,1.159
C2-N3,1.350
N3-B4,1.488
B4-O5,1.349
B4-O6,1.339
N3-C7,1.388
C7:N8,1.310
N8:N9,1.358
N9:C10,1.300
C10-C11,1.483
C11=O12,1.209
C11-C13,1.512
C13-N14,1.446
N14-O15,1.430
N14-C16,1.446
C16-O17,1.401
O17-C18,1.365
C18:C19,1.391
C19:C20,1.383
C20:C21,1.392
C21:N22,1.331
N22:C23,1.337
C10:S24,1.729
S24:C7,1.721
C23:C18,1.394

angle,value (degrees)
N1-C2-N3,176.9
C2-N3-B4,120.3
C2-N3-C7,116.2
B4-N3-C7,123.6
N3-B4-O5,113.9
N3-B4-O6,121.6
O5-B4-O6,124.6
N3-C7-N8,121.6
N3-C7-S24,123.1
N8-C7-S24,115.3
C7-N8-N9,111.8
N8-N9-C10,112.3
N9-C10-C11,123.9
N9-C10-S24,115.2

COc1cc(O[C@H](C)Cl)ccn1

bond,length (Å)
C1-O2,1.426
O2-C3,1.345
C3:C4,1.405
C4:C5,1.378
C5-O6,1.363
O6-C7,1.392
C7-C8,1.503
C7-Cl9,1.804
C5:C10,1.401
C10:C11,1.374
C11:N12,1.347
N12:C3,1.317

angle,value (degrees)
C1-O2-C3,116.1
O2-C3-C4,115.3
O2-C3-N12,119.6
C4-C3-N12,125.1
C3-C4-C5,116.8
C4-C5-O6,125.0
C4-C5-C10,119.7
O6-C5-C10,115.4
C5-O6-C7,118.9
O6-C7-C8,107.9
O6-C7-Cl9,110.8
C8-C7-Cl9,109.5
C5-C10-C11,117.8
C10-C11-N12,124.2

C=C[C@H]1CCC=C[C@@H]1CCl

bond,length (Å)
C1=C2,1.332
C2-C3,1.496
C3-C4,1.530
C4-C5,1.523
C5-C6,1.499
C6=C7,1.333
C7-C8,1.504
C8-C9,1.521
C9-Cl10,1.791
C8-C3,1.535

angle,value (degrees)
C1-C2-C3,124.7
C2-C3-C4,111.2
C2-C3-C8,111.0
C4-C3-C8,109.4
C3-C4-C5,111.1
C4-C5-C6,111.5
C5-C6-C7,123.1
C6-C7-C8,123.8
C7-C8-C9,111.3
C7-C8-C3,111.9
C9-C8-C3,112.6
C8-C9-Cl10,112.4

CC(C)(C)[C@H]1CC[C@@H]1CC#N

bond,length (Å)
C1-C2,1.528
C2-C3,1.527
C2-C4,1.528
C2-C5,1.528
C5-C6,1.547
C6-C7,1.544
C7-C8,1.542
C8-C9,1.525
C9-C10,1.463
C10#N11,1.156
C8-C5,1.549

angle,value (degrees)
C1-C2-C3,109.0
C1-C2-C4,109.4
C1-C2-C5,109.1
C3-C2-C4,109.0
C3-C2-C5,112.4
C4-C2-C5,107.8
C2-C5-C6,121.0
C2-C5-C8,122.1
C6-C5-C8,87.9
C5-C6-C7,88.1
C6-C7-C8,88.3
C7-C8-C9,118.7
C7-C8-C5,88.1
C9-C8-C5,120.2

CC(C)[C@]12CCNC[C@]1(NC(=O)C1CCC1)CC[C@H](F)CC2

bond,length (Å)
C1-C2,1.531
C2-C3,1.534
C2-C4,1.567
C4-C5,1.550
C5-C6,1.522
C6-N7,1.457
N7-C8,1.456
C8-C9,1.546
C9-N10,1.477
N10-C11,1.363
C11=O12,1.223
C11-C13,1.511
C13-C14,1.550
C14-C15,1.543
C15-C16,1.543
C9-C17,1.531
C17-C18,1.542
C18-C19,1.515
C19-F20,1.405
C19-C21,1.513
C21-C22,1.524
C9-C4,1.584
C16-C13,1.546
C22-C4,1.547

angle,value (degrees)
C1-C2-C3,106.3
C1-C2-C4,118.4
C3-C2-C4,112.7
C2-C4-C5,112.3
C2-C4-C9,113.1
C2-C4-C22,107.6
C5-C4-C9,109.2
C5-C4-C22,104.6
C9-C4-C22,109.6
C4-C5-C6,117.0
C5-C6-N7,108.4
C6-N7-C8,109.9
N7-C8-C9,109.8
C8-C9-N10,103.0